Computed heats of reaction (isolated molecules, 298.15 K, ±0.04 eV):

reaction: heat of reaction (eV), ΔG (eV)
CC(C)(C)c1nccc(N)n1 + C -> CC + CC(C)c1nccc(N)n1: 0.192, 0.126
CC(C)(C)c1nccc(S(C)(=O)=O)n1 + ClCl -> CC(C)(C)c1ncc(Cl)c(S(C)(=O)=O)n1 + Cl: -1.034, -1.006
CC(C)c1ccnc(-c2ccccc2)n1 + ClCl -> CC(C)(Cl)c1ccnc(-c2ccccc2)n1 + Cl: -1.318, -1.264
CC(C)c1ccnc(C#N)n1 + O -> CC(C)c1ccnc(C(N)=O)n1: -0.955, -0.466
CC(C)c1ccnc(C(=O)O)n1 + O[N+](=O)[O-] -> CC(C)c1nc(C(=O)O)ncc1[N+](=O)[O-] + O: -0.960, -0.897
CC(C)c1ccnc(C(C)(C)C)n1 + ClCl -> CC(C)c1cc(Cl)nc(C(C)(C)C)n1 + Cl: -1.367, -1.342